Computed forces (eV/Å, ±0.009) and positions (Å), distorted molecules. Atoms in the order of the SMILES, hydrogens last

COCCOC(=O)OC[N+](=O)[O-]

Energy above the relaxed shape: 0.208 eV

C1: force (0.202, -0.859, -0.537); at (-1.469, 0.911, 3.642)
O2: force (0.467, 0.947, 2.375); at (-0.904, 0.144, 2.546)
C3: force (-0.764, -1.212, -1.001); at (-1.758, 0.102, 1.483)
C4: force (-1.370, -0.658, 0.008); at (-1.045, -0.683, 0.399)
O5: force (1.521, 1.270, -0.972); at (-0.024, 0.110, -0.115)
C6: force (0.128, -1.184, 0.181); at (0.785, -0.457, -0.993)
O7: force (-0.035, 1.479, 0.260); at (0.768, -1.618, -1.353)
O8: force (-0.852, -0.426, 0.240); at (1.730, 0.463, -1.379)
C9: force (0.720, -0.012, -0.465); at (2.551, -0.016, -2.372)
N10: force (0.297, -0.337, -1.545); at (1.875, 0.006, -3.721)
O11: force (-0.354, 0.272, 1.303); at (2.584, -0.315, -4.689)
O12: force (-0.187, 0.105, 0.346); at (0.709, 0.321, -3.800)
H13: force (0.051, -0.035, 0.020); at (-2.395, 0.438, 3.979)
H14: force (-0.023, 0.428, -0.213); at (-1.700, 1.913, 3.320)
H15: force (0.083, -0.192, -0.275); at (-0.763, 0.955, 4.469)
H16: force (0.455, 0.434, -0.144); at (-2.695, -0.463, 1.731)
H17: force (-0.112, 0.236, -0.148); at (-2.024, 1.095, 1.130)
H18: force (0.225, -0.121, 0.330); at (-1.745, -0.924, -0.417)
H19: force (-0.266, -0.120, 0.019); at (-0.600, -1.586, 0.812)
H20: force (-0.038, 0.131, 0.056); at (2.859, -1.051, -2.235)
H21: force (-0.150, -0.143, 0.163); at (3.400, 0.658, -2.487)

COC(=O)[SiH2]OCc1ccc(C#N)cc1

Energy above the relaxed shape: 7.513 eV

C1: force (-3.154, -7.354, 5.455); at (-3.233, 1.559, -2.683)
O2: force (-0.552, 3.372, 1.671); at (-2.188, 0.360, -2.731)
C3: force (-3.288, -0.744, -3.179); at (-1.050, 0.699, -1.903)
O4: force (0.124, 2.387, 1.333); at (-0.875, 1.762, -1.450)
Si5: force (4.188, -1.892, -0.447); at (0.007, -0.723, -2.025)
O6: force (-1.281, -0.244, -0.672); at (1.607, -0.251, -1.730)
C7: force (5.013, 3.335, -7.622); at (1.917, 0.606, -0.617)
C8: force (-2.231, -2.652, 8.920); at (1.481, 0.092, 0.518)
C9: force (3.678, -9.762, 5.750); at (0.447, 0.817, 1.214)
C10: force (1.759, -1.790, -3.240); at (-0.025, 0.131, 2.538)
C11: force (-3.664, 5.986, -0.944); at (0.549, -1.232, 2.966)
C12: force (7.379, 11.012, -32.648); at (-0.151, -1.693, 4.199)
N13: force (-5.202, -11.534, 31.556); at (-0.270, -2.032, 5.122)
C14: force (0.716, -1.265, 1.299); at (1.650, -1.716, 2.251)
C15: force (-5.644, 3.698, 0.934); at (2.219, -1.131, 1.118)
H16: force (1.138, 0.603, 0.236); at (-4.140, 1.094, -3.154)
H17: force (1.326, -0.607, -3.284); at (-3.578, 1.770, -1.492)
H18: force (2.322, 4.766, -2.649); at (-2.928, 2.372, -3.096)
H19: force (-0.679, -0.840, 0.695); at (-0.328, -1.639, -0.996)
H20: force (-0.430, 0.324, 0.306); at (0.144, -1.372, -3.358)
H21: force (0.419, -0.914, 0.567); at (1.542, 1.633, -0.882)
H22: force (-2.088, 0.266, -0.074); at (3.098, 0.632, -0.626)
H23: force (-2.823, 5.049, -2.231); at (-0.105, 1.572, 1.006)
H24: force (0.708, -0.365, 0.453); at (-0.977, 0.536, 2.911)
H25: force (0.229, 0.259, -1.054); at (2.068, -2.586, 2.793)
H26: force (2.035, -1.092, -1.133); at (2.932, -1.546, 0.520)

O=C=C(O)COC(F)(F)F

Energy above the relaxed shape: 3.594 eV

O1: force (-1.224, -0.782, -1.371); at (-2.709, -0.927, -2.211)
C2: force (-0.708, -0.768, 1.383); at (-1.796, -0.340, -1.839)
C3: force (2.282, 5.027, -2.148); at (-0.860, 0.216, -1.158)
O4: force (-6.310, -0.240, 2.185); at (-0.270, 1.371, -1.927)
C5: force (-10.813, 2.139, 0.291); at (-0.427, 0.175, 0.240)
O6: force (14.117, -5.071, 2.614); at (0.675, -0.354, 0.160)
C7: force (-7.723, 6.374, 2.178); at (1.488, -0.484, 1.392)
F8: force (-0.139, -1.892, -2.005); at (1.543, 0.886, 2.022)
F9: force (6.629, -2.227, -2.817); at (2.602, -0.890, 1.498)
F10: force (-2.289, -1.249, 0.344); at (0.828, -1.112, 2.321)
H11: force (5.458, -1.511, -1.267); at (0.563, 1.186, -2.130)
H12: force (0.015, -0.259, 0.778); at (-1.209, -0.478, 0.655)
H13: force (0.703, 0.459, -0.166); at (-0.592, 1.118, 0.752)

C#CC/C=C/C=C\C=C/c1ccco1

Energy above the relaxed shape: 1.970 eV

C1: force (-7.042, 4.524, -8.696); at (-0.902, 1.761, 4.682)
C2: force (6.786, -4.680, 9.038); at (-1.672, 2.274, 3.705)
C3: force (-0.815, 3.333, -3.137); at (-2.625, 2.770, 2.834)
C4: force (2.093, -1.929, -1.178); at (-2.440, 2.340, 1.410)
C5: force (-0.199, -0.042, 0.339); at (-1.449, 1.452, 1.042)
C6: force (1.275, -0.582, 0.660); at (-1.269, 0.974, -0.328)
C7: force (-2.168, 1.236, -2.225); at (-0.301, 0.082, -0.769)
C8: force (-0.965, 1.638, 1.752); at (0.665, -0.579, 0.008)
C9: force (1.516, -2.432, -5.006); at (1.595, -1.433, -0.296)
C10: force (-1.074, 1.025, 1.585); at (1.922, -1.970, -1.702)
C11: force (-1.272, 0.931, -1.206); at (2.890, -2.857, -2.086)
C12: force (-3.297, 2.475, -0.185); at (2.741, -3.004, -3.493)
C13: force (2.560, -2.013, -0.189); at (1.628, -2.177, -3.880)
O14: force (0.084, 0.189, 1.393); at (1.163, -1.561, -2.796)
H15: force (1.705, -0.929, 1.812); at (-0.287, 1.403, 5.394)
H16: force (-0.344, -1.445, 0.491); at (-2.520, 3.920, 2.766)
H17: force (-0.826, -0.156, 0.894); at (-3.645, 2.559, 3.048)
H18: force (-0.019, 0.041, 0.583); at (-3.072, 2.722, 0.601)
H19: force (-1.026, 0.772, -0.447); at (-0.731, 1.003, 1.779)
H20: force (-0.273, 0.058, -0.565); at (-1.946, 1.396, -1.038)
H21: force (0.114, 0.159, 1.214); at (-0.341, -0.135, -1.867)
H22: force (-0.183, 0.047, 0.993); at (0.685, -0.275, 1.024)
H23: force (0.868, -0.288, 1.333); at (2.211, -1.916, 0.391)
H24: force (0.766, -0.545, 0.630); at (3.593, -3.292, -1.445)
H25: force (1.216, -1.209, -1.109); at (3.224, -3.609, -4.169)
H26: force (0.516, -0.180, 1.228); at (1.145, -1.978, -4.864)